Relaxed molecules, computed positions (Å). Atoms in the order of the SMILES, hydrogens last

## [N-]=[N+]=NCc1ccc(C(F)(F)F)cc1

atom x y z
N1 -3.764 0.960 0.175
N2 -3.224 0.410 1.006
N3 -2.697 -0.111 1.995
C4 -1.698 -1.149 1.648
C5 -0.604 -0.623 0.763
C6 0.336 0.276 1.269
C7 1.334 0.783 0.453
C8 1.397 0.394 -0.883
C9 2.458 0.968 -1.773
F10 3.586 1.223 -1.100
F11 2.769 0.143 -2.777
F12 2.067 2.125 -2.326
C13 0.463 -0.491 -1.401
C14 -0.536 -0.996 -0.576
H15 -1.304 -1.479 2.605
H16 -2.196 -1.998 1.175
H17 0.283 0.576 2.307
H18 2.068 1.469 0.850
H19 0.518 -0.791 -2.438
H20 -1.262 -1.691 -0.976

Double bonds: N1=N2, N2=N3
Aromatic bonds: C5:C6, C5:C14, C6:C7, C7:C8, C8:C13, C13:C14

## CN(/C=C/CN)Cc1ccccc1

atom x y z
C1 -0.966 0.531 -1.173
N2 0.030 -0.224 -0.447
C3 0.576 -1.314 -1.111
C4 0.186 -1.843 -2.281
C5 0.793 -3.107 -2.814
N6 -0.089 -4.281 -2.814
C7 0.989 0.597 0.275
C8 0.356 1.374 1.400
C9 -0.524 0.750 2.283
C10 -1.082 1.458 3.340
C11 -0.766 2.801 3.528
C12 0.108 3.431 2.650
C13 0.662 2.719 1.590
H14 -1.342 1.328 -0.536
H15 -1.797 -0.119 -1.441
H16 -0.558 0.972 -2.092
H17 1.393 -1.782 -0.570
H18 -0.617 -1.396 -2.854
H19 1.130 -2.963 -3.841
H20 1.677 -3.355 -2.225
H21 -0.492 -4.393 -1.892
H22 -0.869 -4.121 -3.439
H23 1.750 -0.073 0.680
H24 1.504 1.295 -0.401
H25 -0.777 -0.290 2.126
H26 -1.765 0.964 4.018
H27 -1.201 3.352 4.349
H28 0.352 4.475 2.785
H29 1.336 3.213 0.902

Double bond: C3=C4
Aromatic bonds: C8:C9, C8:C13, C9:C10, C10:C11, C11:C12, C12:C13